Electron affinities of radicals (computed, isolated molecules, 298.15 K, machine-learned potential, ±0.5 kcal/mol)

| radical | anion | electron affinity (kcal/mol) |
| --- | --- | --- |
| CC(C)C([NH])(O)CC=O | CC(C)C([NH-])(O)CC=O | 42.9 |
| CC(C)C(N)([O])CC=O | CC(C)C(N)([O-])CC=O | 61.3 |
| CC(C)C(N)(O)[CH]C=O | CC(C)C(N)(O)[CH-]C=O | 57.3 |
| CC(C)C([NH])(O)CS(C)(=O)=O | CC(C)C([NH-])(O)CS(C)(=O)=O | 47.8 |
| CC(C)C(N)([O])CS(C)(=O)=O | CC(C)C(N)([O-])CS(C)(=O)=O | 65.7 |
| CC(C)C(N)(O)[CH]S(C)(=O)=O | CC(C)C(N)(O)[CH-]S(C)(=O)=O | 55.8 |
| [CH2]S(=O)(=O)CC(N)(O)C(C)C | [CH2-]S(=O)(=O)CC(N)(O)C(C)C | 62.5 |
| CC(C)C([NH])(O)Cc1ccc(C#N)cc1 | CC(C)C([NH-])(O)Cc1ccc(C#N)cc1 | 48.2 |
| CC(C)C(N)([O])Cc1ccc(C#N)cc1 | CC(C)C(N)([O-])Cc1ccc(C#N)cc1 | 63.6 |
| CC(C)CC([NH])(O)CO | CC(C)CC([NH-])(O)CO | 43.9 |
| CC(C)CC(N)([O])CO | CC(C)CC(N)([O-])CO | 63.2 |
| CC(C)CC(N)(O)C[O] | CC(C)CC(N)(O)C[O-] | 60.6 |